Calculated enthalpies of isomers (isolated molecules, 298.15 K):

C8H8F3NO3 (±0.7 kcal/mol)

isomer: relative enthalpy (kcal/mol)
C=C(C)[C@H]1C(=O)NC(=O)[C@@H]1OC(F)(F)F: 0.0
N#C[C@]1(OC(F)(F)F)CC[C@H](C(=O)O)C1: 0.4
OC(O)(COC(F)(F)F)c1ccncc1: 7.4
CC(=O)Oc1oc(C(F)(F)F)cc1CN: 20.7

C6H12N2O (±0.4 kcal/mol)

C=C(C)[C@H](N)CC(N)=O: 0.0
C=CC[C@H](N)CC(N)=O: 1.7
CC[C@](O)(C#N)CCN: 8.0
CCC[C@](O)(C#N)CN: 8.6
CC(C)C[C@](N)(O)C#N: 8.9
C[C@](N)(C#N)CCCO: 10.3
N#CC[C@H](N)CCCO: 12.3
CN(C)[C@H](O)CCC#N: 18.2
CCC[C@](N)(C#N)OC: 18.6
CN(C)C[C@](C)(O)C#N: 20.7
CC[C@](N)(C#N)COC: 20.9
CC[C@](O)(C#N)N(C)C: 21.0

C11H10S (±0.5 kcal/mol)

Cc1cccc2ccc(S)cc12: 0.0
CSc1ccc2ccccc2c1: 4.4
1-methylthionaphthalene, CSc1cccc2ccccc12: 4.6
Cc1cscc1-c1ccccc1: 9.0
2-benzylthiophene, c1ccc(Cc2cccs2)cc1: 13.0
C1=C[C@H]2[C@@H](C=C1)[C@@H]2c1cccs1: 47.8
C#Cc1cccc(/C=C/CS)c1: 58.6
C#CCCC(=S)c1ccccc1: 59.8
C=C(/C=C/C#CC)c1cccs1: 70.5
C#CC/C=C/C=C/c1cccs1: 73.7
C#C[C@H]1C[C@@H]1/C=C/c1cccs1: 83.8
C#CCC1=C[C@H](c2cccs2)C1: 87.6

C8H14N2O2 (±0.5 kcal/mol)

CC(=O)NC1(C=O)CCNCC1: 0.0
CC(=O)CNC(=O)[C@H](N)C1CC1: 12.3
C1C[C@H]2CNC[C@@H]3NCO[C@]23O1: 18.4
C=CN1CCN(OC(C)=O)CC1: 49.4

C18H29N3 (±0.3 kcal/mol)

CC(C)(C)[C@H]1NCC[C@@H]2[C@H]1CC[C@H]2NCc1ccccn1: 0.0
CC(C)(C)[C@H]1NCC[C@H]2[C@@H]1CC[C@@H]2NCc1ccccn1: 2.4
CC(C)(C)[C@H]1NCC[C@H]2[C@H]1CC[C@@H]2NCc1ccccn1: 6.5
CC(C)(C)[C@H]1NCC[C@H]2[C@H]1CC[C@H]2NCc1ccccn1: 8.6

C15H13NO2 (±0.3 kcal/mol)

CC#C[C@@H]1C=C[C@H](c2ccc([N+](=O)[O-])cc2)C=C1: 0.0
CC#C[C@@H]1C=C[C@@H](c2ccc([N+](=O)[O-])cc2)C=C1: 0.6